## Isomers of C13H15F3N2O3S, computed (isolated molecules, 298.15 K, ±0.014 eV)

isomer	relative enthalpy (eV)
COC(=O)[C@H]1CCCC[C@@H]1Sc1cncc(OC(F)(F)F)n1	0.000
COC(=O)[C@H]1CCCC[C@H]1Sc1cncc(OC(F)(F)F)n1	0.033